Computed electron affinities of radicals (isolated molecules, 298.15 K, ±0.03 eV)

radical: anion, electron affinity (eV)
- [O]B(O)C1OCC2SCCC21: [O-]B(O)C1OCC2SCCC21, 3.408
- [C]#Cc1cccc(C=CCC(N)=O)c1: [C-]#Cc1cccc(C=CCC(N)=O)c1, 3.538
- C#Cc1cccc(C=C[CH]C(N)=O)c1: C#Cc1cccc(C=C[CH-]C(N)=O)c1, 1.972
- C#Cc1cccc(C=CCC([NH])=O)c1: C#Cc1cccc(C=CCC([NH-])=O)c1, 3.199